Bonds broken and formed (computed, isolated molecules, 298.15 K, bond dissociation enthalpies in kJ/mol, machine-learned potential, ±2 kJ/mol)

CC(=O)c1ccnc(S(C)(=O)=O)c1 + F -> CC(=O)F + CS(=O)(=O)c1ccccn1; broken C-C in CC(=O)c1ccnc(S(C)(=O)=O)c1 403.1, F-H in F 570.3; formed C-F in CC(=O)F 509.2, C-H in CS(=O)(=O)c1ccccn1 470.9; ΔH 973.4 - 980.1 = -6.7 kJ/mol